Electron affinities of radicals (computed, gas phase, 298.15 K, machine-learned potential, ±0.02 eV)

| radical | anion | electron affinity (eV) |
| --- | --- | --- |
| [NH]Cc1c[nH]c(S)n1 | [NH-]Cc1c[nH]c(S)n1 | 0.928 |
| NCc1c[nH]c([S])n1 | NCc1c[nH]c([S-])n1 | 2.458 |
| NCC1=C[N]C(S)=N1 | NCc1c[n-]c(S)n1 | 2.599 |